Calculated conformers (gas phase, atoms numbered as in the SMILES, hydrogens last, ±0.1 kcal/mol)

CS[C@H]1CCCC[C@H]1S

conformer,shape,relative energy (kcal/mol)
1,C1-S2-C3-C4 177°; C7-C8-S9-H23 164°; S2 on C3 equatorial; S9 on C8 axial,0.00
2,C1-S2-C3-C4 93°; C7-C8-S9-H23 72°; S2 on C3 axial; S9 on C8 equatorial,0.58
3,C1-S2-C3-C4 73°; C7-C8-S9-H23 -171°; S2 on C3 equatorial; S9 on C8 axial,1.12
4,C1-S2-C3-C4 -32°; C7-C8-S9-H23 -168°; S2 on C3 equatorial; S9 on C8 axial,1.48
5,C1-S2-C3-C4 78°; C7-C8-S9-H23 -77°; S2 on C3 axial; S9 on C8 equatorial,1.76

Cl[C@H]1CCCC[C@H]1C1CC1

conformer,shape,relative energy (kcal/mol)
1,C6-C7-C8-C9 -156°; Cl1 on C2 axial; C8 on C7 equatorial,0.00
2,C6-C7-C8-C9 -143°; Cl1 on C2 equatorial; C8 on C7 axial,1.89
3,C6-C7-C8-C9 -49°; Cl1 on C2 axial; C8 on C7 equatorial,2.18
4,C6-C7-C8-C9 64°; Cl1 on C2 axial; C8 on C7 equatorial,3.39
5,C6-C7-C8-C9 51°; Cl1 on C2 equatorial; C8 on C7 axial,5.53

Cl[C@H]1CCCC[C@@H]1C1CC1

conformer,shape,relative energy (kcal/mol)
1,C6-C7-C8-C9 75°; Cl1 on C2 equatorial; C8 on C7 equatorial,0.00
2,C6-C7-C8-C9 -50°; Cl1 on C2 equatorial; C8 on C7 equatorial,1.02
3,C6-C7-C8-C9 172°; Cl1 on C2 equatorial; C8 on C7 equatorial,3.23
4,C6-C7-C8-C9 154°,5.49
5,C6-C7-C8-C9 82°,6.06

Cl[C@H]1CCCC[C@H]1c1ccccc1

conformer,shape,relative energy (kcal/mol)
1,C6-C7-C8-C9 34°; Cl1 on C2 axial; C8 on C7 equatorial,0.00
2,C6-C7-C8-C9 -57°; Cl1 on C2 axial; C8 on C7 equatorial,1.92
3,C6-C7-C8-C9 69°; Cl1 on C2 equatorial; C8 on C7 axial,3.71
4,C6-C7-C8-C9 -155°,6.82

FC(F)(F)[C@H]1CCCC[C@@H]1C(F)(F)F

conformer,shape,relative energy (kcal/mol)
1,F1-C2-C5-C6 55°; C9-C10-C11-F12 -66°; C2 on C5 axial; C11 on C10 axial,0.00
2,F1-C2-C5-C6 -74°; C9-C10-C11-F12 -74°; C2 on C5 equatorial; C11 on C10 equatorial,0.78
3,F1-C2-C5-C6 175°; C9-C10-C11-F12 -65°,2.75
4,F1-C2-C5-C6 174°; C9-C10-C11-F12 174°,5.93

F[C@H]1CCCC[C@H]1Br

conformer,shape,relative energy (kcal/mol)
1,F1 on C2 axial; Br8 on C7 equatorial,0.00
2,F1 on C2 equatorial; Br8 on C7 axial,0.23
3,differs in other angles,6.72